Distorted molecules: calculated positions (Å) and forces (meV/Å, ±9); atoms in the order of the SMILES, hydrogens last

# CC(=O)CC(=O)CCc1ccccc1

Energy above the relaxed shape: 537 meV

28
positions, forces
C 1.549 -2.180 -1.307 -67 290 38
C 2.514 -1.277 -0.610 3392 -595 246
O 3.759 -1.484 -0.606 -3288 534 -84
C 1.961 -0.091 0.156 1608 54 59
C 1.456 0.996 -0.738 -473 1021 -1053
O 1.480 0.929 -1.962 15 -49 1162
C 0.838 2.238 -0.038 -174 -1514 -1876
C -0.683 2.233 -0.317 214 -1412 2077
C -1.357 0.938 0.231 1518 2374 -565
C -1.575 0.810 1.611 -309 -230 -714
C -2.114 -0.372 2.071 -13 -619 1390
C -2.385 -1.459 1.204 333 1678 994
C -2.161 -1.265 -0.127 534 -434 -1428
C -1.587 -0.070 -0.661 -1735 -2137 2617
H 0.996 -1.582 -2.018 -349 178 -69
H 2.034 -2.964 -1.855 435 -312 -18
H 0.859 -2.604 -0.581 -153 19 28
H 2.807 0.320 0.788 -1032 -394 -556
H 1.138 -0.385 0.781 -419 -165 542
H 1.093 2.190 0.986 18 232 1183
H 1.284 3.082 -0.530 237 567 4
H -0.855 2.274 -1.354 -132 276 -1274
H -1.104 3.083 0.185 -363 523 54
H -1.343 1.651 2.259 -101 -250 10
H -2.276 -0.483 3.160 26 -9 -787
H -2.740 -2.380 1.609 -252 -363 14
H -2.375 -2.119 -0.766 90 319 -233
H -1.438 -0.018 -1.683 442 418 -1759

# O=C(/C=C\[C@H](O)CO)C1CC1

Energy above the relaxed shape: 359 meV

23
positions, forces
O -0.784 0.368 -1.042 -16 1878 -1437
C -0.810 -0.575 -0.310 -462 -2467 1502
C 0.345 -0.971 0.524 -27 -1663 813
C 1.381 -0.186 0.839 -377 708 -94
C 1.539 1.275 0.419 -1483 -1134 119
O 1.800 1.364 -0.950 -266 108 -920
C 2.684 1.894 1.096 1254 381 687
O 3.908 1.225 0.785 -341 309 -1440
C -2.042 -1.458 -0.190 1871 1630 -1087
C -2.828 -1.600 -1.479 577 -264 -1424
C -3.315 -0.752 -0.414 -2669 905 1782
H 0.315 -2.012 0.980 -14 1419 -740
H 2.138 -0.573 1.489 378 -213 195
H 0.588 1.797 0.680 572 -98 -121
H 0.982 1.070 -1.386 261 91 69
H 2.714 2.954 0.832 182 11 -8
H 2.600 1.800 2.168 -206 124 343
H 3.941 1.215 -0.203 47 -64 1184
H -1.955 -2.267 0.470 -131 -950 739
H -3.293 -2.564 -1.605 -43 37 -249
H -2.433 -1.082 -2.378 -185 -664 813
H -3.273 0.341 -0.540 38 -722 81
H -4.184 -1.133 0.197 1038 637 -806

# C/C=C/Oc1ccccc1

Energy above the relaxed shape: 232 meV

20
positions, forces
C -1.949 -3.366 0.609 -861 828 -716
C -1.971 -1.913 0.183 281 903 311
C -1.029 -1.018 0.545 -869 -1630 -371
O -1.110 0.292 0.226 -307 733 116
C 0.061 0.956 -0.032 40 -1051 -581
C 0.043 2.327 0.105 -1248 1398 914
C 1.153 3.099 -0.175 301 -1348 -389
C 2.313 2.472 -0.648 729 1195 63
C 2.333 1.122 -0.811 -938 -2701 113
C 1.176 0.299 -0.520 1475 1418 -217
H -2.030 -3.980 -0.293 191 -131 222
H -1.058 -3.605 1.163 290 -141 156
H -2.838 -3.583 1.211 230 -52 41
H -2.817 -1.505 -0.385 276 -443 118
H -0.193 -1.334 1.131 586 72 316
H -0.889 2.790 0.507 892 -414 -456
H 1.155 4.141 -0.048 -206 1131 201
H 3.225 3.061 -0.860 -724 -378 133
H 3.218 0.576 -1.140 -164 430 -17
H 1.191 -0.771 -0.692 23 183 44

# CCCP(=O)(O)O

Energy above the relaxed shape: 4354 meV

16
positions, forces
C -0.396 -1.413 1.936 1709 435 -5348
C 0.234 -0.324 0.962 3111 -2407 7270
C -0.397 -0.537 -0.212 -2355 4846 -6810
P 0.454 0.914 -1.316 -9661 -1844 304
O 1.845 0.951 -1.451 4729 -96 -1296
O -0.048 2.264 -0.542 -8338 -8095 1753
O -0.633 0.751 -2.851 5425 1348 1783
H -1.411 -1.385 1.866 -2859 700 619
H -0.196 -2.285 1.377 323 -1648 -511
H 0.032 -1.585 2.797 1805 -135 4792
H 0.008 0.527 1.506 -493 2362 123
H 1.349 -0.362 0.939 -769 -403 9
H -1.489 -0.205 -0.141 1314 -1027 -703
H -0.126 -1.327 -0.858 -289 -1449 -81
H 0.581 2.744 -0.771 8800 8040 -2593
H 0.185 0.980 -3.444 -2452 -629 687